Distorted molecules, calculated positions (Å), displacements from the relaxed shape (Å), forces (kcal/mol/Å, ±0.2) and work on the way back, half of force times distance (kcal/mol). Atoms in the order of the SMILES, hydrogens last

# C=CC/C(O)=C/C(=O)CCN

atom x y z dx dy dz Fx Fy Fz work
C1 3.680 -1.968 -1.044 0.124 -0.015 -0.057 -25.6 74.9 31.8 3.1
C2 3.187 -1.093 -0.105 0.108 0.035 -0.048 -23.1 14.7 42.5 2.0
C3 2.178 -1.391 1.199 -0.022 0.172 0.127 30.4 -157.7 -208.6 27.1
C4 0.849 -0.980 1.019 0.014 -0.032 -0.056 -54.7 80.4 31.6 2.6
O5 0.208 -1.111 2.208 0.020 0.027 -0.010 7.8 -11.6 -19.8 0.0
C6 0.304 -0.212 0.010 0.016 0.059 -0.019 -58.6 -19.9 111.1 2.1
C7 -1.076 0.368 0.153 -0.033 0.085 0.030 45.7 -86.0 -56.0 5.2
O8 -1.800 0.084 1.129 -0.067 -0.075 -0.018 9.5 33.0 -26.9 1.3
C9 -1.472 0.891 -1.274 0.111 -0.130 -0.196 -30.7 272.5 344.2 53.1
C10 -2.916 1.757 -0.802 0.020 0.098 0.034 -65.1 -111.2 -118.1 8.1
N11 -2.888 2.804 0.128 -0.073 0.072 -0.021 62.4 -29.3 52.3 3.9
H12 3.317 -2.952 -1.013 0.001 0.057 -0.037 -0.9 -29.7 -2.8 0.8
H13 4.225 -1.565 -1.905 0.024 0.032 -0.129 -1.0 -10.3 11.8 0.9
H14 3.363 0.025 -0.008 0.028 0.101 0.086 9.1 -33.9 -22.3 2.5
H15 1.960 -2.640 1.049 -0.116 0.008 -0.013 26.0 65.0 24.1 1.4
H16 2.603 -1.185 2.049 -0.055 0.129 0.017 47.6 24.3 106.6 -1.2
H17 -0.678 -0.778 2.015 0.020 -0.069 -0.087 -21.3 7.9 8.6 0.9
H18 0.833 -0.156 -0.826 -0.021 -0.004 0.054 43.3 16.2 -81.0 2.7
H19 -1.674 0.347 -1.934 -0.043 0.041 -0.031 -59.8 -193.3 -224.9 -0.8
H20 -0.973 1.818 -1.387 -0.118 0.034 -0.026 36.1 4.4 -24.5 1.7
H21 -3.346 2.118 -1.888 -0.060 0.024 -0.116 22.7 -10.5 62.2 4.4
H22 -3.700 0.786 -0.555 -0.049 -0.096 -0.010 43.1 60.2 -7.3 3.9
H23 -3.775 3.197 0.195 -0.099 -0.064 0.002 -38.4 21.0 -0.2 -1.2
H24 -2.703 2.374 1.080 -0.024 0.053 0.017 -4.6 19.0 -34.1 -0.3

Sum of the work: 124.4 kcal/mol. Energy above the relaxed shape: 128.7 kcal/mol

# C=C/C=C\C=C\C(=C)C

atom x y z dx dy dz Fx Fy Fz work
C1 0.108 0.889 -3.981 0.013 -0.031 0.200 87.4 92.9 -479.8 48.9
C2 -0.097 0.714 -2.846 -0.094 0.080 0.029 79.3 -78.4 331.6 2.1
C3 -1.291 0.427 -2.241 -0.018 -0.042 -0.044 -83.9 -8.8 95.6 1.2
C4 -1.471 0.095 -0.911 -0.026 -0.082 -0.022 15.4 49.0 41.5 2.7
C5 -0.439 0.152 0.184 -0.040 0.178 0.097 47.3 25.3 -253.7 11.0
C6 -0.529 -0.274 1.318 0.131 0.039 -0.061 -175.8 -65.7 163.2 17.8
C7 0.338 -0.642 2.327 -0.006 -0.116 -0.084 67.9 71.9 69.7 7.3
C8 -0.165 -0.716 3.594 -0.126 0.093 -0.072 105.7 -16.4 -61.2 5.2
C9 1.970 -0.238 2.137 0.176 0.186 0.099 -103.8 -264.0 7.3 33.3
H10 -0.723 1.123 -4.898 0.066 0.080 -0.105 43.8 -21.3 67.7 3.0
H11 1.317 0.987 -4.743 0.263 -0.050 -0.079 -81.1 -6.8 70.2 13.3
H12 0.888 0.510 -2.172 -0.018 -0.009 0.126 -53.8 14.2 -31.1 1.5
H13 -2.201 0.614 -2.769 -0.044 0.021 0.043 -9.3 -5.8 -15.1 0.2
H14 -2.384 0.110 -0.282 0.077 0.028 0.239 -11.2 -9.7 -39.4 5.3
H15 0.541 0.088 -0.203 -0.088 0.030 0.034 34.2 17.2 -13.7 1.5
H16 -1.760 -0.381 1.557 -0.064 0.012 -0.137 68.9 -2.5 5.6 2.6
H17 -1.108 -0.871 3.838 -0.022 0.011 -0.087 -98.6 -10.0 17.3 -0.3
H18 0.571 -0.977 4.281 -0.114 -0.005 -0.171 20.9 0.8 40.0 4.6
H19 2.055 -1.061 1.199 0.005 0.087 -0.065 15.8 41.5 49.7 -0.2
H20 2.499 -0.735 2.972 0.073 -0.126 0.069 2.5 31.4 -13.2 2.3
H21 2.093 0.566 1.643 0.066 -0.001 -0.004 28.2 145.1 -52.5 -1.0

Sum of the work: 162.1 kcal/mol. Energy above the relaxed shape: 172.0 kcal/mol

# O=C(COc1ccccc1)OC[N+](=O)[O-]

atom x y z dx dy dz Fx Fy Fz work
O1 1.687 1.013 -0.595 0.011 0.042 -0.031 43.7 -33.7 0.5 0.5
C2 0.751 1.619 -0.256 -0.002 -0.032 -0.015 -53.3 26.9 11.3 0.5
C3 -0.082 1.571 1.058 -0.064 -0.024 0.000 85.9 -31.2 -28.7 2.4
O4 0.382 0.538 1.843 -0.010 -0.010 -0.038 33.1 40.8 56.9 1.5
C5 -0.017 -0.693 1.655 0.014 0.023 0.106 -53.2 -15.3 -137.3 7.8
C6 0.377 -1.726 2.448 0.075 -0.017 -0.020 18.2 43.2 77.8 0.5
C7 -0.085 -2.976 2.241 0.003 0.042 0.004 11.0 -65.4 16.7 1.3
C8 -0.813 -3.381 1.136 -0.001 -0.035 0.043 6.3 71.6 -4.4 1.4
C9 -1.164 -2.410 0.227 -0.031 -0.059 0.044 26.4 91.8 -9.8 3.3
C10 -0.724 -0.962 0.388 0.022 0.067 -0.011 -6.5 -107.0 62.3 4.0
O11 0.183 2.574 -1.042 -0.050 -0.075 -0.017 -4.1 41.4 -8.7 1.4
C12 0.741 2.759 -2.299 -0.028 0.045 0.001 47.6 -68.8 21.2 2.2
N13 0.168 1.674 -3.215 0.020 0.013 -0.022 -88.4 -13.5 268.5 3.9
O14 -0.610 0.850 -2.680 0.020 -0.016 0.025 20.9 11.9 -28.0 0.2
O15 0.493 1.805 -4.255 -0.012 0.091 0.100 66.6 3.3 -266.1 13.6
H16 -1.071 1.501 0.875 0.014 -0.055 0.048 -76.0 -4.8 -20.8 0.9
H17 0.124 2.465 1.544 -0.053 -0.055 -0.055 8.1 36.4 24.3 1.9
H18 0.875 -1.396 3.434 0.012 0.038 0.085 -12.3 -21.1 -39.6 2.2
H19 0.208 -3.767 2.941 0.035 0.016 -0.012 -2.3 9.9 -2.3 -0.1
H20 -1.112 -4.336 0.947 0.003 0.031 0.033 -13.6 -58.0 -1.9 1.0
H21 -1.686 -2.641 -0.686 -0.003 -0.049 0.030 -3.6 -2.8 -1.5 -0.1
H22 -0.994 -0.252 -0.367 0.001 0.033 -0.024 0.3 4.7 -1.8 -0.1
H23 0.572 3.661 -2.806 0.062 -0.008 -0.065 -18.7 30.9 0.7 0.7
H24 1.862 2.528 -2.359 0.027 0.009 -0.032 -36.1 8.4 10.5 0.6

Sum of the work: 51.4 kcal/mol. Energy above the relaxed shape: 50.2 kcal/mol

# CC/C=C/C=C/P(C)C

atom x y z dx dy dz Fx Fy Fz work
C1 1.198 2.147 -3.885 0.009 -0.142 -0.093 -128.5 409.4 49.9 32.0
C2 0.437 2.742 -2.360 -0.159 0.068 0.078 187.1 42.0 -44.0 15.2
C3 -0.132 1.593 -2.005 0.005 0.056 -0.200 20.1 -122.2 240.5 27.4
C4 0.203 0.923 -0.422 0.018 -0.056 0.208 -243.2 -46.0 -245.1 26.4
C5 -0.560 -0.277 -0.003 -0.021 -0.139 0.048 153.6 168.3 -6.1 13.5
C6 -0.183 -0.777 1.115 0.050 -0.065 -0.009 121.0 87.9 80.0 0.2
P7 -1.065 -2.004 1.519 0.115 0.100 -0.269 -131.9 -174.1 138.7 34.9
C8 -1.427 -1.476 3.479 0.048 -0.002 -0.013 -125.2 -82.9 -34.0 2.7
C9 0.087 -3.276 2.188 -0.119 -0.024 0.020 133.5 18.5 -14.9 8.3
H10 0.408 2.103 -4.440 -0.001 0.147 0.036 -98.5 -23.9 -82.3 3.2
H11 1.803 3.222 -4.325 0.103 0.089 -0.074 -35.7 -73.2 28.0 6.1
H12 1.773 1.512 -3.829 -0.130 0.038 -0.149 229.3 -269.3 35.5 22.7
H13 -0.167 3.584 -2.573 -0.077 0.070 0.005 -7.2 20.4 -8.5 -1.0
H14 1.437 2.938 -1.675 0.052 -0.078 0.092 -63.8 4.7 -36.2 3.5
H15 -0.959 1.264 -2.448 0.020 0.135 -0.089 -75.7 -38.1 -40.6 1.5
H16 0.988 1.282 -0.104 -0.037 -0.090 -0.040 179.3 76.7 89.3 8.6
H17 -1.233 -0.619 -0.588 0.148 -0.097 0.031 -103.9 -56.2 -86.7 6.3
H18 0.498 -0.309 1.925 -0.114 0.018 0.229 -13.4 -9.7 -46.1 4.6
H19 -2.098 -2.504 4.101 -0.208 -0.229 -0.002 62.6 68.2 -40.9 14.3
H20 -0.605 -1.075 3.933 -0.049 0.039 -0.024 57.0 6.6 32.1 1.7
H21 -2.222 -0.725 3.561 -0.023 -0.063 0.102 2.6 1.0 -9.9 0.6
H22 1.033 -2.642 2.809 0.037 0.119 0.071 -64.2 -41.5 -26.9 4.6
H23 -0.177 -4.172 2.732 -0.004 -0.077 -0.013 -19.2 9.5 12.2 0.4
H24 0.810 -3.760 1.396 0.185 -0.124 0.157 -35.6 23.9 16.0 3.5

Sum of the work: 241.1 kcal/mol. Energy above the relaxed shape: 259.0 kcal/mol

# C=CCCC(=S)CC(C)=O

atom x y z dx dy dz Fx Fy Fz work
C1 1.810 0.308 -1.717 -0.024 -0.022 -0.039 56.7 60.2 47.2 2.3
C2 0.670 0.929 -1.558 0.026 0.008 0.013 -52.6 -7.3 -18.4 0.8
C3 -0.634 0.308 -2.051 0.007 0.002 -0.022 1.8 4.3 15.8 0.2
C4 -1.580 0.025 -0.855 0.013 -0.018 0.001 8.8 2.1 -7.5 0.0
C5 -1.087 -1.018 0.116 0.001 -0.011 0.010 11.8 -14.9 -25.4 0.0
S6 -0.517 -2.478 -0.375 -0.002 -0.030 0.003 -6.2 13.3 5.8 0.2
C7 -1.088 -0.608 1.539 0.021 0.007 -0.022 -26.4 -7.9 20.0 0.5
C8 -0.011 0.411 1.778 -0.008 -0.005 -0.016 14.1 56.5 7.7 0.3
C9 1.350 -0.122 2.138 -0.003 0.014 0.010 9.0 -11.4 -25.4 0.2
O10 -0.219 1.634 1.686 0.006 0.034 0.008 3.0 -52.8 0.6 0.9
H11 1.922 -0.619 -2.131 -0.011 0.030 -0.003 1.7 -49.9 -25.6 0.7
H12 2.733 0.789 -1.286 -0.002 -0.023 0.038 -21.3 -14.5 -15.0 0.1
H13 0.555 1.889 -1.086 -0.020 -0.007 0.014 6.9 4.7 4.4 0.1
H14 -1.137 0.974 -2.765 0.008 -0.006 -0.040 1.4 -3.0 5.7 0.1
H15 -0.440 -0.641 -2.541 0.004 -0.012 0.010 2.7 -1.4 -4.0 0.0
H16 -1.778 0.937 -0.316 -0.004 -0.033 -0.005 0.9 10.6 5.7 0.2
H17 -2.537 -0.309 -1.218 0.017 -0.002 0.022 -10.6 -6.2 -6.8 0.2
H18 -2.062 -0.134 1.765 -0.004 0.000 -0.035 10.3 -2.7 -1.7 0.0
H19 -0.968 -1.495 2.178 -0.017 -0.002 -0.005 3.5 9.0 -4.2 0.0
H20 2.105 0.671 2.140 0.016 0.010 0.009 -7.2 -4.9 -1.0 0.1
H21 1.330 -0.618 3.094 0.015 -0.005 -0.014 -3.6 -1.4 12.3 0.1
H22 1.635 -0.935 1.419 0.012 -0.031 0.016 -4.8 17.6 9.8 0.2

Sum of the work: 7.1 kcal/mol. Energy above the relaxed shape: 7.1 kcal/mol